Reaction enthalpies from bond strengths (calculated, gas phase, 298.15 K, bond dissociation enthalpies in kcal/mol, ±0.5 kcal/mol)

CCCOC(=O)CCC + water, O -> CCCC(=O)OO + propane, CCC
Broken: O-C in CCCOC(=O)CCC 89.6, O-H in water, O 118.6
Formed: O-O in CCCC(=O)OO 46.1, C-H in propane, CCC 101.4
ΔH = 208.2 - 147.5 = 60.7 kcal/mol